# Computed bond lengths and angles (gas phase, atoms numbered as in the SMILES, hydrogens last)

## C1CN[C@H]2CCC[C@]2(NC[C@@H]2N[C@H]3CCN[C@@H]3CCO2)C1

| bond | length (Å) |
| --- | --- |
| C1-C2 | 1.527 |
| C2-N3 | 1.465 |
| N3-C4 | 1.451 |
| C4-C5 | 1.521 |
| C5-C6 | 1.550 |
| C6-C7 | 1.547 |
| C7-C8 | 1.526 |
| C8-N9 | 1.464 |
| N9-C10 | 1.446 |
| C10-C11 | 1.513 |
| C11-N12 | 1.444 |
| N12-C13 | 1.462 |
| C13-C14 | 1.543 |
| C14-C15 | 1.530 |
| C15-N16 | 1.463 |
| N16-C17 | 1.460 |
| C17-C18 | 1.518 |
| C18-C19 | 1.521 |
| C19-O20 | 1.421 |
| C8-C21 | 1.529 |
| C21-C1 | 1.531 |
| C8-C4 | 1.532 |
| O20-C11 | 1.429 |
| C17-C13 | 1.534 |
| C1-H22 | 1.093 |
| C1-H23 | 1.091 |
| C2-H24 | 1.101 |
| C2-H25 | 1.090 |
| N3-H26 | 1.011 |
| C4-H27 | 1.104 |
| C5-H28 | 1.090 |
| C5-H29 | 1.088 |
| C6-H30 | 1.087 |
| C6-H31 | 1.089 |
| C7-H32 | 1.089 |
| C7-H33 | 1.092 |
| N9-H34 | 1.014 |
| C10-H35 | 1.091 |
| C10-H36 | 1.102 |
| C11-H37 | 1.093 |
| N12-H38 | 1.013 |
| C13-H39 | 1.094 |
| C14-H40 | 1.088 |
| C14-H41 | 1.088 |
| C15-H42 | 1.088 |
| C15-H43 | 1.098 |
| N16-H44 | 1.012 |
| C17-H45 | 1.103 |
| C18-H46 | 1.094 |
| C18-H47 | 1.091 |
| C19-H48 | 1.096 |
| C19-H49 | 1.089 |
| C21-H50 | 1.091 |
| C21-H51 | 1.094 |

| angle | value (degrees) |
| --- | --- |
| C2-C1-C21 | 111.5 |
| C1-C2-N3 | 110.3 |
| C2-N3-C4 | 109.3 |
| N3-C4-C5 | 117.3 |
| N3-C4-C8 | 109.7 |
| C5-C4-C8 | 104.1 |
| C4-C5-C6 | 103.6 |
| C5-C6-C7 | 106.2 |
| C6-C7-C8 | 104.0 |
| C7-C8-N9 | 108.8 |
| C7-C8-C21 | 117.3 |
| C7-C8-C4 | 100.5 |
| N9-C8-C21 | 114.0 |
| N9-C8-C4 | 107.0 |

## CO[C@H]1CCC(=O)[C@H](Cl)C1

| bond | length (Å) |
| --- | --- |
| C1-O2 | 1.412 |
| O2-C3 | 1.419 |
| C3-C4 | 1.518 |
| C4-C5 | 1.532 |
| C5-C6 | 1.512 |
| C6=O7 | 1.205 |
| C6-C8 | 1.524 |
| C8-Cl9 | 1.771 |
| C8-C10 | 1.527 |
| C10-C3 | 1.528 |
| C1-H11 | 1.086 |
| C1-H12 | 1.094 |
| C1-H13 | 1.093 |
| C3-H14 | 1.097 |
| C4-H15 | 1.092 |
| C4-H16 | 1.089 |
| C5-H17 | 1.092 |
| C5-H18 | 1.087 |
| C8-H19 | 1.090 |
| C10-H20 | 1.092 |
| C10-H21 | 1.089 |

| angle | value (degrees) |
| --- | --- |
| C1-O2-C3 | 113.7 |
| O2-C3-C4 | 106.7 |
| O2-C3-C10 | 112.1 |
| C4-C3-C10 | 110.5 |
| C3-C4-C5 | 111.2 |
| C4-C5-C6 | 110.7 |
| C5-C6-O7 | 123.5 |
| C5-C6-C8 | 112.8 |
| O7-C6-C8 | 123.7 |
| C6-C8-Cl9 | 112.0 |
| C6-C8-C10 | 109.8 |
| Cl9-C8-C10 | 110.7 |
| C8-C10-C3 | 110.8 |

## CO[C@H]1CCC(=O)[C@@H](Cl)C1

| bond | length (Å) |
| --- | --- |
| C1-O2 | 1.410 |
| O2-C3 | 1.413 |
| C3-C4 | 1.520 |
| C4-C5 | 1.533 |
| C5-C6 | 1.503 |
| C6=O7 | 1.209 |
| C6-C8 | 1.524 |
| C8-Cl9 | 1.796 |
| C8-C10 | 1.524 |
| C10-C3 | 1.531 |
| C1-H11 | 1.086 |
| C1-H12 | 1.095 |
| C1-H13 | 1.092 |
| C3-H14 | 1.098 |
| C4-H15 | 1.089 |
| C4-H16 | 1.092 |
| C5-H17 | 1.087 |
| C5-H18 | 1.091 |
| C8-H19 | 1.086 |
| C10-H20 | 1.089 |
| C10-H21 | 1.094 |

| angle | value (degrees) |
| --- | --- |
| C1-O2-C3 | 114.1 |
| O2-C3-C4 | 106.2 |
| O2-C3-C10 | 114.2 |
| C4-C3-C10 | 110.7 |
| C3-C4-C5 | 111.2 |
| C4-C5-C6 | 109.3 |
| C5-C6-O7 | 124.1 |
| C5-C6-C8 | 115.3 |
| O7-C6-C8 | 120.4 |
| C6-C8-Cl9 | 107.7 |
| C6-C8-C10 | 111.7 |
| Cl9-C8-C10 | 112.1 |
| C8-C10-C3 | 114.7 |

## CC(C)(C)[C@H]1CC[C@H](OC(F)(F)F)C[C@@H]1C(N)=O

| bond | length (Å) |
| --- | --- |
| C1-C2 | 1.533 |
| C2-C3 | 1.532 |
| C2-C4 | 1.530 |
| C2-C5 | 1.559 |
| C5-C6 | 1.536 |
| C6-C7 | 1.524 |
| C7-C8 | 1.507 |
| C8-O9 | 1.451 |
| O9-C10 | 1.331 |
| C10-F11 | 1.342 |
| C10-F12 | 1.321 |
| C10-F13 | 1.343 |
| C8-C14 | 1.510 |
| C14-C15 | 1.539 |
| C15-C16 | 1.519 |
| C16-N17 | 1.361 |
| C16=O18 | 1.215 |
| C15-C5 | 1.542 |
| C1-H19 | 1.089 |
| C1-H20 | 1.090 |
| C1-H21 | 1.092 |
| C3-H22 | 1.087 |
| C3-H23 | 1.091 |
| C3-H24 | 1.090 |
| C4-H25 | 1.090 |
| C4-H26 | 1.090 |
| C4-H27 | 1.091 |
| C5-H28 | 1.096 |
| C6-H29 | 1.095 |
| C6-H30 | 1.087 |
| C7-H31 | 1.092 |
| C7-H32 | 1.090 |
| C8-H33 | 1.092 |
| C14-H34 | 1.091 |
| C14-H35 | 1.091 |
| C15-H36 | 1.094 |
| N17-H37 | 1.004 |
| N17-H38 | 1.001 |

| angle | value (degrees) |
| --- | --- |
| C1-C2-C3 | 106.7 |
| C1-C2-C4 | 108.4 |
| C1-C2-C5 | 109.5 |
| C3-C2-C4 | 108.4 |
| C3-C2-C5 | 111.5 |
| C4-C2-C5 | 112.2 |
| C2-C5-C6 | 111.7 |
| C2-C5-C15 | 114.8 |
| C6-C5-C15 | 108.8 |
| C5-C6-C7 | 113.5 |
| C6-C7-C8 | 109.9 |
| C7-C8-O9 | 108.0 |
| C7-C8-C14 | 110.5 |
| O9-C8-C14 | 109.0 |

## CC(C)(C)[C@H]1CC[C@@H](OC(F)(F)F)C[C@@H]1C(N)=O

| bond | length (Å) |
| --- | --- |
| C1-C2 | 1.533 |
| C2-C3 | 1.533 |
| C2-C4 | 1.530 |
| C2-C5 | 1.559 |
| C5-C6 | 1.536 |
| C6-C7 | 1.523 |
| C7-C8 | 1.510 |
| C8-O9 | 1.459 |
| O9-C10 | 1.330 |
| C10-F11 | 1.342 |
| C10-F12 | 1.323 |
| C10-F13 | 1.340 |
| C8-C14 | 1.511 |
| C14-C15 | 1.537 |
| C15-C16 | 1.518 |
| C16-N17 | 1.360 |
| C16=O18 | 1.216 |
| C15-C5 | 1.542 |
| C1-H19 | 1.092 |
| C1-H20 | 1.089 |
| C1-H21 | 1.090 |
| C3-H22 | 1.091 |
| C3-H23 | 1.087 |
| C3-H24 | 1.090 |
| C4-H25 | 1.090 |
| C4-H26 | 1.091 |
| C4-H27 | 1.090 |
| C5-H28 | 1.097 |
| C6-H29 | 1.087 |
| C6-H30 | 1.092 |
| C7-H31 | 1.093 |
| C7-H32 | 1.090 |
| C8-H33 | 1.089 |
| C14-H34 | 1.091 |
| C14-H35 | 1.092 |
| C15-H36 | 1.092 |
| N17-H37 | 1.001 |
| N17-H38 | 1.004 |

| angle | value (degrees) |
| --- | --- |
| C1-C2-C3 | 106.7 |
| C1-C2-C4 | 108.4 |
| C1-C2-C5 | 109.5 |
| C3-C2-C4 | 108.4 |
| C3-C2-C5 | 111.5 |
| C4-C2-C5 | 112.2 |
| C2-C5-C6 | 111.6 |
| C2-C5-C15 | 114.7 |
| C6-C5-C15 | 108.8 |
| C5-C6-C7 | 113.5 |
| C6-C7-C8 | 111.5 |
| C7-C8-O9 | 107.0 |
| C7-C8-C14 | 110.6 |
| O9-C8-C14 | 109.2 |

## COC(=O)[C@H]1CCC[C@H](C(C)C)N1

| bond | length (Å) |
| --- | --- |
| C1-O2 | 1.433 |
| O2-C3 | 1.342 |
| C3=O4 | 1.206 |
| C3-C5 | 1.530 |
| C5-C6 | 1.524 |
| C6-C7 | 1.521 |
| C7-C8 | 1.524 |
| C8-C9 | 1.524 |
| C9-C10 | 1.531 |
| C10-C11 | 1.527 |
| C10-C12 | 1.526 |
| C9-N13 | 1.468 |
| N13-C5 | 1.452 |
| C1-H14 | 1.084 |
| C1-H15 | 1.087 |
| C1-H16 | 1.087 |
| C5-H17 | 1.094 |
| C6-H18 | 1.088 |
| C6-H19 | 1.091 |
| C7-H20 | 1.095 |
| C7-H21 | 1.091 |
| C8-H22 | 1.094 |
| C8-H23 | 1.089 |
| C9-H24 | 1.103 |
| C10-H25 | 1.094 |
| C11-H26 | 1.092 |
| C11-H27 | 1.090 |
| C11-H28 | 1.089 |
| C12-H29 | 1.090 |
| C12-H30 | 1.088 |
| C12-H31 | 1.092 |
| N13-H32 | 1.011 |

| angle | value (degrees) |
| --- | --- |
| C1-O2-C3 | 114.5 |
| O2-C3-O4 | 123.2 |
| O2-C3-C5 | 112.3 |
| O4-C3-C5 | 124.4 |
| C3-C5-C6 | 113.2 |
| C3-C5-N13 | 112.2 |
| C6-C5-N13 | 110.3 |
| C5-C6-C7 | 110.2 |
| C6-C7-C8 | 110.3 |
| C7-C8-C9 | 111.2 |
| C8-C9-C10 | 113.0 |
| C8-C9-N13 | 108.6 |
| C10-C9-N13 | 109.1 |
| C9-C10-C11 | 111.4 |